# Calculated isomers of C13H24N2O2S (isolated molecules, 298.15 K, machine-learned potential, ±0.8 kcal/mol)

{"isomer": "O=C(N[C@H]1CCCCS1)O[C@H]1CCCCCCN1", "relative_enthalpy_kcal_per_mol": 0.0}
{"isomer": "CCO[C@H]1CC[C@H]2CCS[C@H]3CNCN[C@]23OC1", "relative_enthalpy_kcal_per_mol": 35.1}
{"isomer": "C=C[C@]1(CCO)CN[C@H]2[C@H](C1)[C@@H](NO)CC[C@H]2S", "relative_enthalpy_kcal_per_mol": 63.0}